## Bonds broken and formed (calculated, gas phase, 298.15 K, bond dissociation enthalpies in kcal/mol, from a machine-learned potential, ±0.4 kcal/mol)

CP(C)C=CCBr + OO (hydrogen peroxide) -> OCBr + CP(C)C=CO
Broken: C-C in CP(C)C=CCBr 99.5, O-O in OO (hydrogen peroxide) 50.1
Formed: C-O in OCBr 95.0, C-O in CP(C)C=CO 111.4
ΔH = 149.6 - 206.4 = -56.8 kcal/mol

OCC=NO + [H][H] (hydrogen) -> C=NO + CO (methanol)
Broken: C-C in OCC=NO 93.6, H-H in [H][H] (hydrogen) 104.1
Formed: C-H in C=NO 105.3, C-H in CO (methanol) 96.0
ΔH = 197.7 - 201.3 = -3.6 kcal/mol

C=CCCCCl + Br (hydrogen bromide) -> ClCCBr + C=CC (propene)
Broken: C-C in C=CCCCCl 75.1, Br-H in Br (hydrogen bromide) 87.2
Formed: C-Br in ClCCBr 70.1, C-H in C=CC (propene) 87.4
ΔH = 162.3 - 157.5 = 4.8 kcal/mol